**Calculated bond strengths (isolated molecules, 298.15 K, some bonds left out, machine-learned potential, ±2 kJ/mol)**

O=C(C[N+](=O)[O-])OO[N+](=O)[O-]

bond  radicals formed                                           bond dissociation enthalpy (kJ/mol)
N-O   [O]OC(=O)C[N+](=O)[O-] + O=[N+][O-]                       117
O-O   [O]C(=O)C[N+](=O)[O-] + [O][N+](=O)[O-]                   127
C-N   [CH2]C(=O)OO[N+](=O)[O-] + O=[N+][O-]                     203
C-H   O=C([CH][N+](=O)[O-])OO[N+](=O)[O-] + hydrogen atom, [H]  416

O=C(C[SiH3])OO[N+](=O)[O-]

bond  radicals formed                                     bond dissociation enthalpy (kJ/mol)
N-O   [O]OC(=O)C[SiH3] + O=[N+][O-]                       120
O-O   [O]C(=O)C[SiH3] + [O][N+](=O)[O-]                   127
C-Si  [CH2]C(=O)OO[N+](=O)[O-] + [SiH3]                   355
Si-H  O=C(C[SiH2])OO[N+](=O)[O-] + hydrogen atom, [H]     388
C-H   O=C([CH][SiH3])OO[N+](=O)[O-] + hydrogen atom, [H]  406

O=C(Cc1ccco1)OO[N+](=O)[O-]

bond  radicals formed                                      bond dissociation enthalpy (kJ/mol)
N-O   [O]OC(=O)Cc1ccco1 + O=[N+][O-]                       119
O-O   [O]C(=O)Cc1ccco1 + [O][N+](=O)[O-]                   125
C-H   O=C([CH]c1ccco1)OO[N+](=O)[O-] + hydrogen atom, [H]  327
C-C   [CH2]C(=O)OO[N+](=O)[O-] + [c]1ccco1                 446
C-H   O=C(Cc1[c]cco1)OO[N+](=O)[O-] + hydrogen atom, [H]   503
C-H   O=C(Cc1c[c]co1)OO[N+](=O)[O-] + hydrogen atom, [H]   503
C-H   O=C(Cc1cc[c]o1)OO[N+](=O)[O-] + hydrogen atom, [H]   505

O=C(Cc1cccs1)OO[N+](=O)[O-]

bond  radicals formed                                      bond dissociation enthalpy (kJ/mol)
N-O   [O]OC(=O)Cc1cccs1 + O=[N+][O-]                       120
O-O   [O]C(=O)Cc1cccs1 + [O][N+](=O)[O-]                   125
C-H   O=C([CH]c1cccs1)OO[N+](=O)[O-] + hydrogen atom, [H]  332
C-C   [CH2]C(=O)OO[N+](=O)[O-] + [c]1cccs1                 429
C-H   O=C(Cc1c[c]cs1)OO[N+](=O)[O-] + hydrogen atom, [H]   484
C-H   O=C(Cc1[c]ccs1)OO[N+](=O)[O-] + hydrogen atom, [H]   485
C-H   O=C(Cc1cc[c]s1)OO[N+](=O)[O-] + hydrogen atom, [H]   493

O=C(Cc1ccncc1)OO[N+](=O)[O-]

bond  radicals formed                                       bond dissociation enthalpy (kJ/mol)
N-O   [O]OC(=O)Cc1ccncc1 + O=[N+][O-]                       121
O-O   [O]C(=O)Cc1ccncc1 + [O][N+](=O)[O-]                   127
C-H   O=C([CH]c1ccncc1)OO[N+](=O)[O-] + hydrogen atom, [H]  370
C-C   [CH2]C(=O)OO[N+](=O)[O-] + [c]1ccncc1                 408
C-H   O=C(Cc1c[c]ncc1)OO[N+](=O)[O-] + hydrogen atom, [H]   450
C-H   O=C(Cc1[c]cncc1)OO[N+](=O)[O-] + hydrogen atom, [H]   475

C#CCC(=O)OP(=O)(O)O

bond  radicals formed                              bond dissociation enthalpy (kJ/mol)
C-C   C#C[CH2] + O=[C]OP(=O)(O)O                   343
C-H   C#C[CH]C(=O)OP(=O)(O)O + hydrogen atom, [H]  357
C-O   C#CC[C]=O + [O]P(=O)(O)O                     422
O-P   C#CCC([O])=O + O=[P](O)O                     461
O-H   C#CCC(=O)OP([O])(=O)O + hydrogen atom, [H]   487
C-C   [C]#C + [CH2]C(=O)OP(=O)(O)O                 493
O-P   C#CCC(=O)O[P](=O)O + hydroxyl radical, [OH]  517
C-H   [C]#CCC(=O)OP(=O)(O)O + hydrogen atom, [H]   561